Proton affinities, computed (gas phase, 298.15 K, machine-learned potential, ±3 kJ/mol):

CC(=O)Oc1cccc2cc(C(N)=O)[nH]c12

ion formed: atom; proton affinity (kJ/mol)
CC(=O)Oc1cccc2cc(C(N)=[OH+])[nH]c12: O; 901
CC(=[OH+])Oc1cccc2cc(C(N)=O)[nH]c12: O; 845

CC(=O)Oc1cccc2cc(C)[nH]c12

CC(=[OH+])Oc1cccc2cc(C)[nH]c12: O; 849
CC(=O)[OH+]c1cccc2cc(C)[nH]c12: O; 768

CC(=O)Oc1cccc2cc(C=O)[nH]c12

CC(=O)Oc1cccc2cc(C=[OH+])[nH]c12: O; 876
CC(=[OH+])Oc1cccc2cc(C=O)[nH]c12: O; 831